Calculated electron affinities of radicals (isolated molecules, 298.15 K, ±0.6 kcal/mol)

| radical | anion | electron affinity (kcal/mol) |
| --- | --- | --- |
| C=CC1C[C](C#N)C(=O)O1 | C=CC1C[C-](C#N)C(=O)O1 | 65.9 |
| [C]#Cc1cc(OC(C)=O)cc(C(C)=O)c1 | [C-]#Cc1cc(OC(C)=O)cc(C(C)=O)c1 | 82.8 |
| C#Cc1cc(OC([CH2])=O)cc(C(C)=O)c1 | C#Cc1cc(OC([CH2-])=O)cc(C(C)=O)c1 | 58.8 |
| C#Cc1cc(OC(C)=O)cc(C([CH2])=O)c1 | C#Cc1cc(OC(C)=O)cc(C([CH2-])=O)c1 | 54.8 |